**Tautomeric equilibria (calculated, gas phase, 298.15 K, machine-learned potential, ±0.03 eV)**

| tautomer A | tautomer B | ΔH (A to B) (eV) | ΔG (A to B) (eV) |
| --- | --- | --- | --- |
| O=C(O)c1ccc2cccc(C3CC3)c2c1 | O=C(O)C1C=Cc2cccc(=C3CC3)c2=C1 | 2.321 | 2.285 |
| O=C(O)c1ccc2cccc(C3CC3)c2c1 | OC(O)=c1ccc2cccc(=C3CC3)c2c1 | 2.719 | 2.669 |
| O=C(O)c1cccc2ccc(S)cc12 | O=C(O)c1cccc2c1CC(=S)C=C2 | 0.698 | 0.702 |
| O=C(O)c1cccc2ccc(S)cc12 | O=C(O)C1C=CC=C2C=CC(=S)C=C21 | 1.525 | 1.517 |
| O=C(O)c1cccc2ccc(S)cc12 | OC(O)=c1cccc2c1=CC(=S)C=C2 | 1.799 | 1.823 |
| O=Cc1ccc2cccc(C3CC3)c2c1 | O=CC1C=Cc2cccc(=C3CC3)c2=C1 | 2.346 | 2.300 |
| O=Cc1ccc2cccc(C3CC3)c2c1 | OC=c1ccc2cccc(=C3CC3)c2c1 | 2.062 | 2.041 |
| O=Cc1ccc2cccc(S)c2c1 | O=Cc1ccc2c(c1)C(=S)C=CC2 | 0.667 | 0.668 |
| O=Cc1ccc2cccc(S)c2c1 | OC=c1ccc2c(c1)C(=S)C=CC=2 | 1.335 | 1.349 |
| O=Cc1ccc2cccc(S)c2c1 | O=CC1C=CC2=CC=CC(=S)C2=C1 | 1.755 | 1.738 |
| O=Cc1cccc2ccc(O)cc12 | O=C1C=Cc2cccc(=CO)c2=C1 | 1.304 | 1.303 |
| O=Cc1cccc2ccc(O)cc12 | O=CC1C=CC=C2C=CC(=O)C=C21 | 1.517 | 1.467 |
| O=Cc1cccc2ccc(O)cc12 | O=Cc1cccc2c1CC(=O)C=C2 | 0.474 | 0.445 |
| O=[N+]([O-])c1cccc2ccc(O)cc12 | O=C1C=Cc2cccc([N+](=O)[O-])c2C1 | 0.428 | 0.407 |
| O=[N+]([O-])c1cccc2ccc(O)cc12 | O=C1C=CC2=CC=CC(=[N+]([O-])O)C2=C1 | 1.142 | 1.128 |
| O=[N+]([O-])c1cccc2ccc(O)cc12 | O=C1C=CC2=CC=CC([N+](=O)[O-])C2=C1 | 1.350 | 1.315 |